Tautomeric equilibria, calculated (isolated molecules, 298.15 K, ±0.6 kcal/mol):

tautomer A,tautomer B,ΔH (A to B) (kcal/mol),ΔG (A to B) (kcal/mol),B at equilibrium (%)
COC(=O)N1CCC(Br)C=C1O,COC(=O)N1CCC(Br)CC1=O,-8.0,-8.7,>99
NCN=C(S)NS,NCNC(=S)NS,-15.2,-14.6,>99
NCNC(S)=NS,NCNC(=S)NS,-10.4,-10.1,>99
C=CC(OC(=C)O)OC(=O)CC(N)=O,C=CC(OC(C)=O)OC(=O)CC(N)=O,-26.6,-27.5,>99
C=CC(OC(=C)O)OC(=O)C=C(N)O,C=CC(OC(C)=O)OC(=O)CC(N)=O,-31.9,-33.3,>99
C=CC(OC(=C)O)OC(=O)CC(=N)O,C=CC(OC(C)=O)OC(=O)CC(N)=O,-37.7,-39.0,>99